# Calculated bond dissociation enthalpies (gas phase, 298.15 K, ±0.6 kcal/mol)

## N#Cc1ccc(CNC(=O)CS)cc1

bond: radicals formed; bond dissociation enthalpy (kcal/mol)
C-S: [CH2]C(=O)NCc1ccc(C#N)cc1 + [SH]; 71.7
C-C: N#Cc1ccc(CN[C]=O)cc1 + [CH2]S; 82.8
C-N: [CH2]c1ccc(C#N)cc1 + [NH]C(=O)CS; 84.6
C-H: N#Cc1ccc([CH]NC(=O)CS)cc1 + [H]; 85.1
S-H: N#Cc1ccc(CNC(=O)C[S])cc1 + [H]; 87.0
C-H: N#Cc1ccc(CNC(=O)[CH]S)cc1 + [H]; 90.3
C-C: N#Cc1cc[c]cc1 + [CH2]NC(=O)CS; 96.7
C-N: N#Cc1ccc(C[NH])cc1 + O=[C]CS; 98.2
N-H: N#Cc1ccc(C[N]C(=O)CS)cc1 + [H]; 109.1
C-H: N#Cc1c[c]c(CNC(=O)CS)cc1 + [H]; 113.1
C-H: N#Cc1[c]cc(CNC(=O)CS)cc1 + [H]; 114.4
C-C: [C]#N + O=C(CS)NCc1cc[c]cc1; 133.9

## CCOc1cccc(C(=O)OC)c1

C-O: [CH2]C + COC(=O)c1cccc([O])c1; 68.9
C-O: CCOc1cccc(C([O])=O)c1 + [CH3]; 87.5
C-C: [CH3] + [CH2]Oc1cccc(C(=O)OC)c1; 89.4
C-H: C[CH]Oc1cccc(C(=O)OC)c1 + [H]; 96.6
C-H: [CH2]OC(=O)c1cccc(OCC)c1 + [H]; 99.1
C-O: CCOc1cccc([C]=O)c1 + C[O]; 100.4
C-O: CC[O] + COC(=O)c1c[c]ccc1; 102.8
C-H: [CH2]COc1cccc(C(=O)OC)c1 + [H]; 102.8
C-C: CCOc1c[c]ccc1 + CO[C]=O; 107.9
C-H: CCOc1c[c]cc(C(=O)OC)c1 + [H]; 112.8
C-H: CCOc1[c]ccc(C(=O)OC)c1 + [H]; 113.3
C-H: CCOc1[c]c(C(=O)OC)ccc1 + [H]; 113.9
C-H: CCOc1cc[c]c(C(=O)OC)c1 + [H]; 114.6

## O=C(O)CCC(=O)C(O)B(O)O

C-C: O=[C]CCC(=O)O + O[CH]B(O)O; 75.0
C-H: O=C(O)CCC(=O)[C](O)B(O)O + [H]; 75.9
C-C: [CH2]C(=O)O + [CH2]C(=O)C(O)B(O)O; 80.2
C-O: O=C(O)CCC(=O)[CH]B(O)O + [OH]; 84.1
C-B: O=C(O)CCC(=O)[CH]O + O[B]O; 86.0
C-C: [CH2]CC(=O)O + O=[C]C(O)B(O)O; 87.8
C-C: O=[C]O + [CH2]CC(=O)C(O)B(O)O; 92.8
C-H: O=C(O)[CH]CC(=O)C(O)B(O)O + [H]; 94.7
C-H: O=C(O)C[CH]C(=O)C(O)B(O)O + [H]; 96.7
O-H: [O]C(B(O)O)C(=O)CCC(=O)O + [H]; 103.9
C-O: O=[C]CCC(=O)C(O)B(O)O + [OH]; 108.7
O-H: [O]C(=O)CCC(=O)C(O)B(O)O + [H]; 109.9
O-H: [O]B(O)C(O)C(=O)CCC(=O)O + [H]; 122.3
B-O: O=C(O)CCC(=O)C(O)[B]O + [OH]; 157.1

## CC(=O)NC1CC(C(N)=O)C(=O)O1

C-C: CC(=O)NC1C[CH]C(=O)O1 + N[C]=O; 86.7
C-C: [CH3] + NC(=O)C1CC(N[C]=O)OC1=O; 89.7
C-H: CC(=O)NC1C[C](C(N)=O)C(=O)O1 + [H]; 92.1
C-H: [CH2]C(=O)NC1CC(C(N)=O)C(=O)O1 + [H]; 98.4
C-H: CC(=O)N[C]1CC(C(N)=O)C(=O)O1 + [H]; 99.0
C-N: C[C]=O + [NH]C1CC(C(N)=O)C(=O)O1; 99.0
C-N: CC([NH])=O + NC(=O)C1C[CH]OC1=O; 99.8
C-H: CC(=O)NC1[CH]C(C(N)=O)C(=O)O1 + [H]; 101.8
C-N: CC(=O)NC1CC([C]=O)C(=O)O1 + [NH2]; 106.1
N-H: CC(=O)[N]C1CC(C(N)=O)C(=O)O1 + [H]; 110.1
N-H: CC(=O)NC1CC(C([NH])=O)C(=O)O1 + [H]; 115.4

## CN(C)NC(=S)N[N+](=O)[O-]

N-N: CN(C)NC([NH])=S + O=[N+][O-]; 33.1
N-N: C[N]C + [NH]C(=S)N[N+](=O)[O-]; 55.3
C-N: [CH3] + C[N]NC(=S)N[N+](=O)[O-]; 67.6
C-N: CN(C)[NH] + O=[N+]([O-])N[C]=S; 72.0
N-H: CN(C)[N]C(=S)N[N+](=O)[O-] + [H]; 80.3
C-N: CN(C)N[C]=S + [NH][N+](=O)[O-]; 84.4
N-H: CN(C)NC(=S)[N][N+](=O)[O-] + [H]; 86.9
C-H: [CH2]N(C)NC(=S)N[N+](=O)[O-] + [H]; 93.7

## COC(=O)c1ccccc1C(=O)O

C-O: [CH3] + [O]C(=O)c1ccccc1C(=O)O; 88.4
C-O: C[O] + O=[C]c1ccccc1C(=O)O; 97.7
C-H: [CH2]OC(=O)c1ccccc1C(=O)O + [H]; 99.8
C-C: COC(=O)c1[c]cccc1 + O=[C]O; 101.6
C-C: CO[C]=O + O=C(O)c1[c]cccc1; 102.6
C-O: COC(=O)c1ccccc1[C]=O + [OH]; 106.5
O-H: COC(=O)c1ccccc1C([O])=O + [H]; 109.2
C-H: COC(=O)c1c[c]ccc1C(=O)O + [H]; 113.1
C-H: COC(=O)c1cc[c]cc1C(=O)O + [H]; 113.3
C-H: COC(=O)c1ccc[c]c1C(=O)O + [H]; 113.9
C-H: COC(=O)c1[c]cccc1C(=O)O + [H]; 114.3